Conformers (calculated, isolated molecules, atoms numbered as in the SMILES, hydrogens last, ±0.1 kcal/mol)

COC(=O)[C@@H]1CC[C@H](C)C[C@@]1(C)Br:

| conformer | shape | ΔE (kcal/mol) |
| --- | --- | --- |
| 1 | C1-O2-C3-O4 -1°; O2-C3-C5-C6 -95°; C3 on C5 axial; C9 on C8 equatorial; C12 on C11 equatorial; Br13 on C11 axial | 0.00 |
| 2 | C1-O2-C3-O4 0°; O2-C3-C5-C6 73°; C3 on C5 axial; C9 on C8 equatorial; C12 on C11 equatorial; Br13 on C11 axial | 1.75 |
| 3 | C1-O2-C3-O4 2°; O2-C3-C5-C6 -121°; C3 on C5 equatorial; C9 on C8 axial; C12 on C11 axial; Br13 on C11 equatorial | 4.50 |
| 4 | C1-O2-C3-O4 -1°; O2-C3-C5-C6 58°; C3 on C5 equatorial; C9 on C8 axial; C12 on C11 axial; Br13 on C11 equatorial | 6.13 |

COC(=O)[C@@H]1CC[C@@H](C)N[C@@H]2[C@H]1[C@@H](Cl)C[C@@H]2C(C)=O:

| conformer | shape | ΔE (kcal/mol) |
| --- | --- | --- |
| 1 | C1-O2-C3-O4 5°; O2-C3-C5-C6 -148°; C15-C16-C17-C18 147°; hydrogen bond N10-H···O19 2.20 Å | 0.00 |
| 2 | C1-O2-C3-O4 4°; O2-C3-C5-C6 -145°; C15-C16-C17-C18 96°; hydrogen bond N10-H···O19 2.20 Å | 0.27 |
| 3 | C1-O2-C3-O4 -4°; O2-C3-C5-C6 48°; C15-C16-C17-C18 94°; hydrogen bond N10-H···O19 2.20 Å | 0.75 |
| 4 | C1-O2-C3-O4 5°; O2-C3-C5-C6 -129°; C15-C16-C17-C18 135° | 1.15 |

COC(=O)[C@H]1CC[C@@H](/C=N/c2ccc(C(F)F)c3c2CCO3)CC1:

| conformer | shape | ΔE (kcal/mol) |
| --- | --- | --- |
| 1 | C1-O2-C3-O4 0°; O2-C3-C5-C6 -175°; C7-C8-C9-N10 117°; C9-N10-C11-C12 -51°; C13-C14-C15-F16 -34°; C3 on C5 axial; C9 on C8 equatorial | 0.00 |
| 2 | C1-O2-C3-O4 0°; O2-C3-C5-C6 52°; C7-C8-C9-N10 2°; C9-N10-C11-C12 49°; C13-C14-C15-F16 -46°; C3 on C5 axial; C9 on C8 equatorial | 0.13 |
| 3 | C1-O2-C3-O4 -1°; O2-C3-C5-C6 51°; C7-C8-C9-N10 -116°; C9-N10-C11-C12 48°; C13-C14-C15-F16 -55°; C3 on C5 axial; C9 on C8 equatorial | 0.32 |
| 4 | C1-O2-C3-O4 1°; O2-C3-C5-C6 98°; C7-C8-C9-N10 140°; C9-N10-C11-C12 51°; C13-C14-C15-F16 -30°; C3 on C5 equatorial; C9 on C8 axial | 0.75 |
| 5 | C1-O2-C3-O4 -1°; O2-C3-C5-C6 142°; C7-C8-C9-N10 -91°; C9-N10-C11-C12 129°; C13-C14-C15-F16 34°; C3 on C5 equatorial; C9 on C8 axial | 2.16 |

COC(=O)[C@H]1CC[C@@H](/C=N\c2ccc(C(F)F)c3c2CCO3)CC1:

| conformer | shape | ΔE (kcal/mol) |
| --- | --- | --- |
| 1 | C1-O2-C3-O4 1°; O2-C3-C5-C6 74°; C7-C8-C9-N10 -169°; C9-N10-C11-C12 76°; C13-C14-C15-F16 -51°; C3 on C5 equatorial; C9 on C8 axial | 0.00 |
| 2 | C1-O2-C3-O4 0°; O2-C3-C5-C6 107°; C7-C8-C9-N10 140°; C9-N10-C11-C12 72°; C13-C14-C15-F16 -70°; C3 on C5 equatorial; C9 on C8 axial | 0.85 |
| 3 | C1-O2-C3-O4 0°; O2-C3-C5-C6 -69°; C7-C8-C9-N10 -129°; C9-N10-C11-C12 -92°; C13-C14-C15-F16 -41°; C3 on C5 equatorial; C9 on C8 axial | 1.17 |
| 4 | C1-O2-C3-O4 0°; O2-C3-C5-C6 -60°; C7-C8-C9-N10 -166°; C9-N10-C11-C12 77°; C13-C14-C15-F16 121°; C3 on C5 equatorial; C9 on C8 axial | 2.06 |
| 5 | C1-O2-C3-O4 -1°; O2-C3-C5-C6 150°; C7-C8-C9-N10 -129°; C9-N10-C11-C12 -80°; C13-C14-C15-F16 -72° | 3.93 |